# Reaction energies (computed, gas phase, 298.15 K, machine-learned potential, ±0.8 kcal/mol)

reaction: type | heat of reaction (kcal/mol) | ΔG (kcal/mol)
OCc1ccc(-c2ccc(Cl)cc2)cc1 ⇌ O=Cc1ccc(-c2ccc(Cl)cc2)cc1 + [H][H]: loss of hydrogen from the alcohol | 13.0 | 4.9